# Electron affinities of radicals, calculated (gas phase, 298.15 K, ±0.03 eV)

radical	anion	electron affinity (eV)
c1cnc2c(c1)CCCC1[N]CNC21	c1cnc2c(c1)CCCC1[N-]CNC21	1.037
c1cnc2c(c1)CCCC1NC[N]C21	c1cnc2c(c1)CCCC1NC[N-]C21	1.178
C=CC1=CC=C(C(C)(C)C)[N]1	C=Cc1ccc(C(C)(C)C)[n-]1	2.122